Calculated enthalpies of isomers of C11H10FNOS (isolated molecules, 298.15 K, ±0.7 kcal/mol)

| isomer | enthalpy above the lowest of these (kcal/mol) |
| --- | --- |
| N#Cc1ccc(COC(=S)CCF)cc1 | 26.5 |
| COc1cccc(Cc2ccsn2)c1F | 26.2 |
| N#Cc1ccc(CC(=O)SCCF)cc1 | 12.8 |
| NCc1cc(S)c2cc(F)ccc2c1O | 0.0 |